# Calculated reaction enthalpies from bond strengths (gas phase, 298.15 K, bond dissociation enthalpies in kJ/mol, ±2 kJ/mol)

COCC=CN(C)C + hydrogen fluoride, F -> COCC=CF + dimethylamine, CNC; broken C-N in COCC=CN(C)C 402.8, F-H in hydrogen fluoride, F 570.3; formed C-F in COCC=CF 518.0, N-H in dimethylamine, CNC 392.6; ΔH 973.1 - 910.6 = 62.5 kJ/mol

COCC=CP(C)C + hydrogen bromide, Br -> COCC=CBr + CPC; broken C-P in COCC=CP(C)C 355.7, Br-H in hydrogen bromide, Br 364.7; formed C-Br in COCC=CBr 337.4, P-H in CPC 335.3; ΔH 720.4 - 672.7 = 47.7 kJ/mol

COCC=Cc1ccc(C#N)cc1 + hydrogen chloride, Cl -> N#Cc1ccc(C=CCCl)cc1 + methanol, CO; broken C-O in COCC=Cc1ccc(C#N)cc1 275.3, Cl-H in hydrogen chloride, Cl 431.1; formed C-Cl in N#Cc1ccc(C=CCCl)cc1 268.9, O-H in methanol, CO 438.1; ΔH 706.4 - 707.0 = -0.6 kJ/mol